Calculated bond lengths and angles of O=C(Nc1cnncn1)N1CCC[C@H](/C=N/O)CS1 (isolated molecules, atoms numbered as in the SMILES, hydrogens last)

bond	length (Å)
O1=C2	1.215
C2-N3	1.379
N3-C4	1.378
C4:C5	1.410
C5:N6	1.322
N6:N7	1.338
N7:C8	1.324
C8:N9	1.336
C2-N10	1.390
N10-C11	1.463
C11-C12	1.527
C12-C13	1.533
C13-C14	1.540
C14-C15	1.499
C15=N16	1.272
N16-O17	1.400
C14-C18	1.528
C18-S19	1.811
N9:C4	1.323
S19-N10	1.693
N3-H20	1.010
C5-H21	1.076
C8-H22	1.081
C11-H23	1.090
C11-H24	1.086
C12-H25	1.091
C12-H26	1.093
C13-H27	1.093
C13-H28	1.091
C14-H29	1.096
C15-H30	1.089
O17-H31	0.960
C18-H32	1.090
C18-H33	1.089

angle	value (degrees)
O1-C2-N3	123.5
O1-C2-N10	122.2
N3-C2-N10	114.4
C2-N3-C4	127.0
N3-C4-C5	125.5
N3-C4-N9	114.4
C5-C4-N9	120.1
C4-C5-N6	120.7
C5-N6-N7	119.7
N6-N7-C8	117.1
N7-C8-N9	127.4
C8-N9-C4	115.0
C2-N10-C11	116.7
C2-N10-S19	122.5